## Reaction thermochemistry, computed (gas phase, 298.15 K, machine-learned potential, ±0.6 kcal/mol)

reaction: type; reaction enthalpy (kcal/mol)
- NC1CC(F)C(=O)O1 + ClCl ⇌ NC1OC(=O)C(F)C1Cl + Cl: chlorination of a saturated carbon; -26.7
- NC1CC(F)C(=O)O1 + ClCl ⇌ NC1CC(F)(Cl)C(=O)O1 + Cl: chlorination of a saturated carbon; -29.5
- NC1CC(F)OC1=O + ClCl ⇌ NC1C(=O)OC(F)C1Cl + Cl: chlorination of a saturated carbon; -25.8
- NC1CC(F)OC1=O + ClCl ⇌ NC1(Cl)CC(F)OC1=O + Cl: chlorination of a saturated carbon; -30.4
- NC1CC(N)C(=O)O1 + ClCl ⇌ NC1CC(N)(Cl)OC1=O + Cl: chlorination of a saturated carbon; -31.2
- NC1CC(N)C(=O)O1 + ClCl ⇌ NC1OC(=O)C(N)C1Cl + Cl: chlorination of a saturated carbon; -27.9